# Computed bond lengths and angles (isolated molecules, atoms numbered as in the SMILES, hydrogens last)

## COCOC(=O)/C=C/[N+](=O)[O-]

{"bond": "C1-O2", "length_angstrom": 1.421}
{"bond": "O2-C3", "length_angstrom": 1.371}
{"bond": "C3-O4", "length_angstrom": 1.447}
{"bond": "O4-C5", "length_angstrom": 1.340}
{"bond": "C5=O6", "length_angstrom": 1.204}
{"bond": "C5-C7", "length_angstrom": 1.486}
{"bond": "C7=C8", "length_angstrom": 1.327}
{"bond": "C8-N9", "length_angstrom": 1.457}
{"bond": "N9=O10", "length_angstrom": 1.221}
{"bond": "N9-O11", "length_angstrom": 1.224}

{"angle": "C1-O2-C3", "value_degrees": 114.1}
{"angle": "O2-C3-O4", "value_degrees": 111.5}
{"angle": "C3-O4-C5", "value_degrees": 117.2}
{"angle": "O4-C5-O6", "value_degrees": 125.6}
{"angle": "O4-C5-C7", "value_degrees": 110.0}
{"angle": "O6-C5-C7", "value_degrees": 124.4}
{"angle": "C5-C7-C8", "value_degrees": 118.8}
{"angle": "C7-C8-N9", "value_degrees": 120.5}
{"angle": "C8-N9-O10", "value_degrees": 118.8}
{"angle": "C8-N9-O11", "value_degrees": 115.6}
{"angle": "O10-N9-O11", "value_degrees": 125.6}

## COCOC(=O)/C=C\[N+](=O)[O-]

{"bond": "C1-O2", "length_angstrom": 1.421}
{"bond": "O2-C3", "length_angstrom": 1.369}
{"bond": "C3-O4", "length_angstrom": 1.446}
{"bond": "O4-C5", "length_angstrom": 1.340}
{"bond": "C5=O6", "length_angstrom": 1.198}
{"bond": "C5-C7", "length_angstrom": 1.496}
{"bond": "C7=C8", "length_angstrom": 1.326}
{"bond": "C8-N9", "length_angstrom": 1.454}
{"bond": "N9=O10", "length_angstrom": 1.223}
{"bond": "N9-O11", "length_angstrom": 1.222}

{"angle": "C1-O2-C3", "value_degrees": 113.4}
{"angle": "O2-C3-O4", "value_degrees": 112.1}
{"angle": "C3-O4-C5", "value_degrees": 115.2}
{"angle": "O4-C5-O6", "value_degrees": 126.2}
{"angle": "O4-C5-C7", "value_degrees": 111.3}
{"angle": "O6-C5-C7", "value_degrees": 122.2}
{"angle": "C5-C7-C8", "value_degrees": 127.3}
{"angle": "C7-C8-N9", "value_degrees": 122.2}
{"angle": "C8-N9-O10", "value_degrees": 115.9}
{"angle": "C8-N9-O11", "value_degrees": 118.5}
{"angle": "O10-N9-O11", "value_degrees": 125.6}

## CN[C@@]12CS[C@@H](C(N)=O)C[C@@H]1CSC[C@H]2CN

{"bond": "C1-N2", "length_angstrom": 1.458}
{"bond": "N2-C3", "length_angstrom": 1.465}
{"bond": "C3-C4", "length_angstrom": 1.560}
{"bond": "C4-S5", "length_angstrom": 1.810}
{"bond": "S5-C6", "length_angstrom": 1.825}
{"bond": "C6-C7", "length_angstrom": 1.531}
{"bond": "C7-N8", "length_angstrom": 1.353}
{"bond": "C7=O9", "length_angstrom": 1.217}
{"bond": "C6-C10", "length_angstrom": 1.536}
{"bond": "C10-C11", "length_angstrom": 1.529}
{"bond": "C11-C12", "length_angstrom": 1.523}
{"bond": "C12-S13", "length_angstrom": 1.802}
{"bond": "S13-C14", "length_angstrom": 1.798}
{"bond": "C14-C15", "length_angstrom": 1.525}
{"bond": "C15-C16", "length_angstrom": 1.534}
{"bond": "C16-N17", "length_angstrom": 1.461}
{"bond": "C11-C3", "length_angstrom": 1.546}
{"bond": "C15-C3", "length_angstrom": 1.552}

{"angle": "C1-N2-C3", "value_degrees": 117.6}
{"angle": "N2-C3-C4", "value_degrees": 113.8}
{"angle": "N2-C3-C11", "value_degrees": 108.7}
{"angle": "N2-C3-C15", "value_degrees": 107.4}
{"angle": "C4-C3-C11", "value_degrees": 108.7}
{"angle": "C4-C3-C15", "value_degrees": 106.6}
{"angle": "C11-C3-C15", "value_degrees": 111.7}
{"angle": "C3-C4-S5", "value_degrees": 117.2}
{"angle": "C4-S5-C6", "value_degrees": 100.5}
{"angle": "S5-C6-C7", "value_degrees": 112.9}
{"angle": "S5-C6-C10", "value_degrees": 111.1}
{"angle": "C7-C6-C10", "value_degrees": 108.9}
{"angle": "C6-C7-N8", "value_degrees": 117.7}
{"angle": "C6-C7-O9", "value_degrees": 119.2}